## Conformers (computed, gas phase, atoms numbered as in the SMILES, hydrogens last, ±0.1 kcal/mol)

### O=C(C[SiH3])O/N=C\Oc1ccccc1

conformer,shape,energy above the lowest (kcal/mol)
1,O1-C2-C3-Si4 88°; O1-C2-O5-N6 -3°; C2-O5-N6-C7 175°; N6-C7-O8-C9 -168°; C7-O8-C9-C10 -139°,0.00
2,O1-C2-C3-Si4 91°; O1-C2-O5-N6 -1°; C2-O5-N6-C7 -179°; N6-C7-O8-C9 -169°; C7-O8-C9-C10 -139°,0.01
3,O1-C2-C3-Si4 -96°; O1-C2-O5-N6 -1°; C2-O5-N6-C7 175°; N6-C7-O8-C9 168°; C7-O8-C9-C10 -45°,0.04
4,O1-C2-C3-Si4 94°; O1-C2-O5-N6 179°; C2-O5-N6-C7 176°; N6-C7-O8-C9 -171°; C7-O8-C9-C10 43°,0.42
5,O1-C2-C3-Si4 -94°; O1-C2-O5-N6 179°; C2-O5-N6-C7 -179°; N6-C7-O8-C9 180°; C7-O8-C9-C10 -88°,1.17

### c1ncc2cc(O[C@]34CCCS[C@H]3CCNC4)ccc2n1

conformer,shape,energy above the lowest (kcal/mol)
1,C5-C6-O7-C8 -89°; C6-O7-C8-C9 -178°; O7 on C8 axial; C17 on C8 equatorial; C14 on C13 axial; O7 on C8 equatorial; C9 on C8 axial; S12 on C13 equatorial,0.00
2,C5-C6-O7-C8 -40°; C6-O7-C8-C9 -37°; O7 on C8 axial; C17 on C8 equatorial; C14 on C13 axial; O7 on C8 equatorial; C9 on C8 axial; S12 on C13 equatorial,0.96
3,C5-C6-O7-C8 44°; C6-O7-C8-C9 154°; O7 on C8 axial; C17 on C8 equatorial; C14 on C13 axial; O7 on C8 equatorial; C9 on C8 axial; S12 on C13 equatorial,1.35
4,C5-C6-O7-C8 127°; C6-O7-C8-C9 -25°; O7 on C8 axial; C17 on C8 equatorial; C14 on C13 axial; O7 on C8 equatorial; C9 on C8 axial; S12 on C13 equatorial,1.55

### c1ncc2cc(O[C@]34CCCS[C@@H]3CCNC4)ccc2n1

conformer,shape,energy above the lowest (kcal/mol)
1,C5-C6-O7-C8 -7°; C6-O7-C8-C9 -57°; O7 on C8 axial; C17 on C8 equatorial; C14 on C13 equatorial; O7 on C8 axial; C9 on C8 equatorial; S12 on C13 equatorial,0.00
2,C5-C6-O7-C8 128°; C6-O7-C8-C9 -28°; O7 on C8 axial; C17 on C8 equatorial; C14 on C13 equatorial; O7 on C8 axial; C9 on C8 equatorial; S12 on C13 equatorial,0.67
3,C5-C6-O7-C8 -98°; C6-O7-C8-C9 -173°; O7 on C8 axial; C17 on C8 equatorial; C14 on C13 equatorial; O7 on C8 axial; C9 on C8 equatorial; S12 on C13 equatorial,3.19
4,C5-C6-O7-C8 3°; C6-O7-C8-C9 -63°,4.28

### NC/C=C/C1CC1

conformer,shape,energy above the lowest (kcal/mol)
1,H8-N1-C2-C3 -176°; N1-C2-C3-C4 -122°; C3-C4-C5-C6 -93°,0.00
2,H8-N1-C2-C3 54°; N1-C2-C3-C4 -116°; C3-C4-C5-C6 -23°,0.09
3,H8-N1-C2-C3 59°; N1-C2-C3-C4 1°; C3-C4-C5-C6 -22°,0.18
4,H8-N1-C2-C3 -178°; N1-C2-C3-C4 -122°; C3-C4-C5-C6 -36°,0.57
5,H8-N1-C2-C3 63°; N1-C2-C3-C4 116°; C3-C4-C5-C6 34°,0.69

### COc1c(Cl)cnc(O)c1C

conformer,shape,energy above the lowest (kcal/mol)
1,C1-O2-C3-C4 -83°; N7-C8-O9-H16 0°,0.00
2,C1-O2-C3-C4 -81°; N7-C8-O9-H16 -180°,5.07
3,C1-O2-C3-C4 56°; N7-C8-O9-H16 179°,5.84

### O=C=CCc1ccc(C(F)(F)F)cc1

conformer,shape,energy above the lowest (kcal/mol)
1,C2-C3-C4-C5 118°; C3-C4-C5-C6 141°; C7-C8-C9-F10 151°,0.00
2,C2-C3-C4-C5 117°; C3-C4-C5-C6 -50°; C7-C8-C9-F10 -59°,0.00
3,C2-C3-C4-C5 119°; C3-C4-C5-C6 -47°; C7-C8-C9-F10 25°,0.02